Calculated electron affinities of radicals (isolated molecules, 298.15 K, ±0.5 kcal/mol)

{"radical": "[CH2]C(=O)OCC=CC(C)C", "anion": "[CH2-]C(=O)OCC=CC(C)C", "electron_affinity_kcal_per_mol": 41.6}